**Reaction thermochemistry, computed (gas phase, 298.15 K, ±0.5 to 1 kcal/mol)**

reaction: type; ΔH (kcal/mol); Gibbs energy of reaction (kcal/mol)
COCC(=O)C1CCO1 + chlorine (ClCl) = O=C(COCCl)C1CCO1 + hydrogen chloride (Cl): chlorination of a saturated carbon; -33.0; -32.1
COCC(=O)C1CCO1 + methane (C) = CC(=O)C1CCO1 + dimethyl ether (COC): exchange of groups with methane; 2.0; 0.0
COCC(=O)C1CCO1 + water (O) = COCC(O)(O)C1CCO1: hydration of the carbonyl group; -10.4; 1.7
COCC(=O)C1CCO1 + methanol (CO) = COCC(O)(OC)C1CCO1: addition of methanol to the carbonyl group; -14.2; -0.4
COCC(=O)C1CCO1 + methylamine (CN) = CN=C(COC)C1CCO1 + water (O): imine formation with methylamine; -1.9; -0.5
COCC(=O)C1CCO1 + methane (C) = CCOC + O=CC1CCO1: exchange of groups with methane; 7.0; 4.5
COCC(=O)C1CCO1 + hydrogen cyanide (C#N) = COCC(O)(C#N)C1CCO1: addition of hydrogen cyanide to the carbonyl group; -16.8; -5.1
COCC(=O)C1CCO1 + hydroxylamine (NO) = COCC(=NO)C1CCO1 + water (O): oxime formation; -12.9; -10.9
CCc1c(S)cccc1OC + nitric acid (O[N+](=O)[O-]) = CCc1c(S)ccc([N+](=O)[O-])c1OC + water (O): nitration of the aromatic ring with nitric acid; -22.4; -21.3
CCc1c(S)cccc1OC + chlorine (ClCl) = CCc1c(OC)ccc(Cl)c1S + hydrogen chloride (Cl): chlorination of the aromatic ring; -28.9; -28.2
CCc1c(S)cccc1OC + chlorine (ClCl) = CCc1c(S)cccc1OCCl + hydrogen chloride (Cl): chlorination of a saturated carbon; -29.4; -28.4
CCc1c(S)cccc1OC + chlorine (ClCl) = CCc1c(S)cc(Cl)cc1OC + hydrogen chloride (Cl): chlorination of the aromatic ring; -29.4; -29.0
CCc1c(S)cccc1OC + nitric acid (O[N+](=O)[O-]) = CCc1c(OC)ccc([N+](=O)[O-])c1S + water (O): nitration of the aromatic ring with nitric acid; -27.8; -26.0
CCc1c(S)cccc1OC + chlorine (ClCl) = COc1cccc(S)c1CCCl + hydrogen chloride (Cl): chlorination of a saturated carbon; -29.2; -28.6
CCc1c(S)cccc1OC + methane (C) = ethane (CC) + COc1cccc(S)c1C: exchange of groups with methane; 3.3; 2.3
OCCCc1cccc(S)c1 + methane (C) = 1-propanol (CCCO) + Cc1cccc(S)c1: exchange of groups with methane; 3.8; 0.5
OCCCc1cccc(S)c1 + methane (C) = CCCc1cccc(S)c1 + methanol (CO): exchange of groups with methane; 6.3; 3.7
OCCCc1cccc(S)c1 = C=CCc1cccc(S)c1 + water (O): loss of water; 9.3; -2.0
OCCCc1cccc(S)c1 + chlorine (ClCl) = OCCC(Cl)c1cccc(S)c1 + hydrogen chloride (Cl): chlorination of a saturated carbon; -29.9; -29.3
OCCCc1cccc(S)c1 + chlorine (ClCl) = OCC(Cl)Cc1cccc(S)c1 + hydrogen chloride (Cl): chlorination of a saturated carbon; -32.5; -31.5
OCCCc1cccc(S)c1 + chlorine (ClCl) = OCCCc1cc(S)ccc1Cl + hydrogen chloride (Cl): chlorination of the aromatic ring; -29.7; -29.0
OCCCc1cccc(S)c1 = O=CCCc1cccc(S)c1 + hydrogen ([H][H]): loss of hydrogen from the alcohol; 17.1; 8.4
OCCCc1cccc(S)c1 + nitric acid (O[N+](=O)[O-]) = O=[N+]([O-])c1cc(S)cc(CCCO)c1 + water (O): nitration of the aromatic ring with nitric acid; -30.5; -28.8
CC(C)(C)c1ccc2cccc(Cl)c2c1 + chlorine (ClCl) = CC(C)(CCl)c1ccc2cccc(Cl)c2c1 + hydrogen chloride (Cl): chlorination of a saturated carbon; -28.3; -27.5
CC(C)(C)c1ccc2cccc(Cl)c2c1 + nitric acid (O[N+](=O)[O-]) = CC(C)(C)c1cc2c(Cl)cccc2cc1[N+](=O)[O-] + water (O): nitration of the aromatic ring with nitric acid; -22.7; -21.1
CC(C)(C)c1ccc2cccc(Cl)c2c1 + chlorine (ClCl) = CC(C)(C)c1ccc2cccc(Cl)c2c1Cl + hydrogen chloride (Cl): chlorination of the aromatic ring; -13.3; -12.4
CC(C)(C)c1ccc2cccc(Cl)c2c1 + nitric acid (O[N+](=O)[O-]) = CC(C)(C)c1ccc2ccc([N+](=O)[O-])c(Cl)c2c1 + water (O): nitration of the aromatic ring with nitric acid; -23.7; -22.2
CC(C)(C)c1ccc2cccc(Cl)c2c1 + chlorine (ClCl) = CC(C)(C)c1ccc2cc(Cl)cc(Cl)c2c1 + hydrogen chloride (Cl): chlorination of the aromatic ring; -28.9; -28.3
CC(C)(C)c1ccc2cccc(Cl)c2c1 + methane (C) = isobutane (CC(C)C) + Cc1ccc2cccc(Cl)c2c1: exchange of groups with methane; 3.4; 0.6
CC(=O)OC(C)c1ccc(C(F)(F)F)cc1 + chlorine (ClCl) = CC(=O)OC(C)c1ccc(C(F)(F)F)cc1Cl + hydrogen chloride (Cl): chlorination of the aromatic ring; -28.4; -27.6
CC(=O)OC(C)c1ccc(C(F)(F)F)cc1 + chlorine (ClCl) = CC(=O)OC(CCl)c1ccc(C(F)(F)F)cc1 + hydrogen chloride (Cl): chlorination of a saturated carbon; -26.8; -26.3
CC(=O)OC(C)c1ccc(C(F)(F)F)cc1 + nitric acid (O[N+](=O)[O-]) = CC(=O)OC(C)c1ccc(C(F)(F)F)cc1[N+](=O)[O-] + water (O): nitration of the aromatic ring with nitric acid; -26.3; -24.4
CC(=O)OC(C)c1ccc(C(F)(F)F)cc1 + chlorine (ClCl) = CC(=O)OC(C)c1ccc(C(F)(F)F)c(Cl)c1 + hydrogen chloride (Cl): chlorination of the aromatic ring; -26.3; -25.4
CC(=O)OC(C)c1ccc(C(F)(F)F)cc1 + methane (C) = ethane (CC) + CC(OC=O)c1ccc(C(F)(F)F)cc1: exchange of groups with methane; 10.2; 9.9
CC(=O)OC(C)c1ccc(C(F)(F)F)cc1 + water (O) = acetic acid (CC(=O)O) + CC(O)c1ccc(C(F)(F)F)cc1: hydrolysis of the C(=O)-O bond; 3.3; 1.5
CC(=O)OC(C)c1ccc(C(F)(F)F)cc1 + methane (C) = CC(=O)OC(C)c1ccc(C)cc1 + fluoroform (FC(F)F): exchange of groups with methane; 5.5; 2.8
CC(=O)OC(C)c1ccc(C(F)(F)F)cc1 + chlorine (ClCl) = CC(OC(=O)CCl)c1ccc(C(F)(F)F)cc1 + hydrogen chloride (Cl): chlorination of a saturated carbon; -23.0; -21.8
CC(C)(C)c1cnccc1C(=O)O + methane (C) = Cc1ccncc1C(C)(C)C + formic acid (O=CO): exchange of groups with methane; 6.1; 4.1
CC(C)(C)c1cnccc1C(=O)O + methanol (CO) = COC(=O)c1ccncc1C(C)(C)C + water (O): esterification with methanol; -5.6; -4.3
CC(C)(C)c1cnccc1C(=O)O = 3-tert-butylpyridine (CC(C)(C)c1cccnc1) + carbon dioxide (O=C=O): loss of carbon dioxide; -12.0; -23.0
CC(C)(C)c1cnccc1C(=O)O + nitric acid (O[N+](=O)[O-]) = CC(C)(C)c1cncc([N+](=O)[O-])c1C(=O)O + water (O): nitration of the aromatic ring with nitric acid; -24.9; -22.9
CC(C)(C)c1cnccc1C(=O)O + chlorine (ClCl) = CC(C)(C)c1cncc(Cl)c1C(=O)O + hydrogen chloride (Cl): chlorination of the aromatic ring; -27.0; -26.3
CC(C)(C)c1cnccc1C(=O)O + nitric acid (O[N+](=O)[O-]) = CC(C)(C)c1c(C(=O)O)ccnc1[N+](=O)[O-] + water (O): nitration of the aromatic ring with nitric acid; -22.0; -20.2
CC(C)(C)c1cnccc1C(=O)O + methylamine (CN) = CNC(=O)c1ccncc1C(C)(C)C + water (O): condensation of the acid with methylamine; -9.0; -8.5
CC(C)(C)c1cnccc1C(=O)O + chlorine (ClCl) = CC(C)(C)c1cnc(Cl)cc1C(=O)O + hydrogen chloride (Cl): chlorination of the aromatic ring; -30.4; -29.9
Cc1ccc(C2CC2)s1 + hydrogen ([H][H]) = CCCc1ccc(C)s1: opening of the three-membered ring with hydrogen; -36.4; -28.6
Cc1ccc(C2CC2)s1 + chlorine (ClCl) = Cc1cc(Cl)c(C2CC2)s1 + hydrogen chloride (Cl): chlorination of the aromatic ring; -28.7; -28.3
Cc1ccc(C2CC2)s1 + chlorine (ClCl) = ClCc1ccc(C2CC2)s1 + hydrogen chloride (Cl): chlorination of a saturated carbon; -26.8; -26.1
Cc1ccc(C2CC2)s1 + chlorine (ClCl) = Cc1sc(C2CC2)cc1Cl + hydrogen chloride (Cl): chlorination of the aromatic ring; -28.9; -28.7
Cc1ccc(C2CC2)s1 + nitric acid (O[N+](=O)[O-]) = Cc1sc(C2CC2)cc1[N+](=O)[O-] + water (O): nitration of the aromatic ring with nitric acid; -30.4; -28.6
Cc1ccc(C2CC2)s1 + nitric acid (O[N+](=O)[O-]) = Cc1cc([N+](=O)[O-])c(C2CC2)s1 + water (O): nitration of the aromatic ring with nitric acid; -29.9; -28.3
Cc1ccc(C2CC2)s1 + hydrogen ([H][H]) = Cc1ccc(C(C)C)s1: opening of the three-membered ring with hydrogen; -37.5; -29.5
Cc1ccc(C2CC2)s1 + chlorine (ClCl) = Cc1ccc(C2CC2Cl)s1 + hydrogen chloride (Cl): chlorination of a saturated carbon; -28.3; -27.8
C=CC(O)S(C)(=O)=O + chlorine (ClCl) = C=CC(O)(Cl)S(C)(=O)=O + hydrogen chloride (Cl): chlorination of a saturated carbon; -28.4; -27.6
C=CC(O)S(C)(=O)=O + methane (C) = propene (C=CC) + CS(=O)(=O)CO: exchange of groups with methane; 6.3; 4.0
C=CC(O)S(C)(=O)=O + methane (C) = ethylene (C=C) + CC(O)S(C)(=O)=O: exchange of groups with methane; 4.1; 3.2
C=CC(O)S(C)(=O)=O = C=CC(=O)S(C)(=O)=O + hydrogen ([H][H]): loss of hydrogen from the alcohol; 21.3; 12.2
C=CC(O)S(C)(=O)=O + water (O) = CS(=O)(=O)C(O)CCO: addition of water to the C=C bond; -12.5; -0.1
C=CC(O)S(C)(=O)=O + water (O) = CC(O)C(O)S(C)(=O)=O: addition of water to the C=C bond; -15.7; -3.9
C=CC(O)S(C)(=O)=O + hydrogen ([H][H]) = CCC(O)S(C)(=O)=O: hydrogenation of the C=C bond; -31.1; -22.5
C=CC(O)S(C)(=O)=O + hydrogen bromide (Br) = CC(Br)C(O)S(C)(=O)=O: addition of hydrogen bromide to the C=C bond; -16.5; -5.6
C#CC(OCO)(c1cccnn1)C1CCCC1 + methane (C) = acetylene (C#C) + CC(OCO)(c1cccnn1)C1CCCC1: exchange of groups with methane; 6.4; 6.2
C#CC(OCO)(c1cccnn1)C1CCCC1 + nitric acid (O[N+](=O)[O-]) = C#CC(OCO)(c1nnccc1[N+](=O)[O-])C1CCCC1 + water (O): nitration of the aromatic ring with nitric acid; -21.6; -19.7
C#CC(OCO)(c1cccnn1)C1CCCC1 + chlorine (ClCl) = C#CC(OC(O)Cl)(c1cccnn1)C1CCCC1 + hydrogen chloride (Cl): chlorination of a saturated carbon; -32.2; -31.5
C#CC(OCO)(c1cccnn1)C1CCCC1 + hydrogen ([H][H]) = C=CC(OCO)(c1cccnn1)C1CCCC1: hydrogenation of the C#C bond to C=C; -41.0; -31.7
C#CC(OCO)(c1cccnn1)C1CCCC1 + nitric acid (O[N+](=O)[O-]) = C#CC(OCO)(c1cc([N+](=O)[O-])cnn1)C1CCCC1 + water (O): nitration of the aromatic ring with nitric acid; -24.9; -23.6
C#CC(OCO)(c1cccnn1)C1CCCC1 + methane (C) = C#CC(OCO)c1cccnn1 + methylcyclopentane (CC1CCCC1): exchange of groups with methane; 7.1; 3.8
C#CC(OCO)(c1cccnn1)C1CCCC1 + chlorine (ClCl) = C#CC(OCO)(c1cc(Cl)cnn1)C1CCCC1 + hydrogen chloride (Cl): chlorination of the aromatic ring; -27.3; -26.8
C#CC(OCO)(c1cccnn1)C1CCCC1 + chlorine (ClCl) = C#CC(OCO)(c1cccnn1)C1CCCC1Cl + hydrogen chloride (Cl): chlorination of a saturated carbon; -28.4; -27.8
FCCC(Br)Oc1ccccc1 + ammonia (N) = NC(CCF)Oc1ccccc1 + hydrogen bromide (Br): exchange of bromine for amino; 0.6; 0.9
FCCC(Br)Oc1ccccc1 + hydrogen chloride (Cl) = FCCC(Cl)Oc1ccccc1 + hydrogen bromide (Br): exchange of bromine for chlorine; 2.0; 1.8
FCCC(Br)Oc1ccccc1 + methane (C) = CC(Br)Oc1ccccc1 + CCF: exchange of groups with methane; 2.0; -0.1
FCCC(Br)Oc1ccccc1 + nitric acid (O[N+](=O)[O-]) = O=[N+]([O-])c1cccc(OC(Br)CCF)c1 + water (O): nitration of the aromatic ring with nitric acid; -29.8; -28.1
FCCC(Br)Oc1ccccc1 + nitric acid (O[N+](=O)[O-]) = O=[N+]([O-])c1ccccc1OC(Br)CCF + water (O): nitration of the aromatic ring with nitric acid; -24.0; -22.3
FCCC(Br)Oc1ccccc1 + chlorine (ClCl) = FCCC(Br)Oc1cccc(Cl)c1 + hydrogen chloride (Cl): chlorination of the aromatic ring; -29.0; -28.3
FCCC(Br)Oc1ccccc1 + chlorine (ClCl) = FC(Cl)CC(Br)Oc1ccccc1 + hydrogen chloride (Cl): chlorination of a saturated carbon; -30.3; -29.2
FCCC(Br)Oc1ccccc1 + chlorine (ClCl) = FCC(Cl)C(Br)Oc1ccccc1 + hydrogen chloride (Cl): chlorination of a saturated carbon; -25.8; -25.2
COCC1=CC(=O)OC1=O + chlorine (ClCl) = O=C1C=C(COCCl)C(=O)O1 + hydrogen chloride (Cl): chlorination of a saturated carbon; -30.9; -30.0
COCC1=CC(=O)OC1=O + bromine (BrBr) = COCC1(Br)C(=O)OC(=O)C1Br: addition of bromine to the C=C bond; -16.4; -4.2
COCC1=CC(=O)OC1=O + hydrogen ([H][H]) = COCC1CC(=O)OC1=O: hydrogenation of the C=C bond; -27.5; -18.5
COCC1=CC(=O)OC1=O + hydrogen bromide (Br) = COCC1(Br)CC(=O)OC1=O: addition of hydrogen bromide to the C=C bond; -11.9; -0.8
COCC1=CC(=O)OC1=O + hydrogen bromide (Br) = COCC1C(=O)OC(=O)C1Br: addition of hydrogen bromide to the C=C bond; -9.8; 1.3
COCC1=CC(=O)OC1=O + chlorine (ClCl) = COC(Cl)C1=CC(=O)OC1=O + hydrogen chloride (Cl): chlorination of a saturated carbon; -30.1; -29.2
COCC1=CC(=O)OC1=O + methane (C) = CC1=CC(=O)OC1=O + dimethyl ether (COC): exchange of groups with methane; 3.5; 2.0
COCC1=CC(=O)OC1=O + hydrogen chloride (Cl) = COCC1C(=O)OC(=O)C1Cl: addition of hydrogen chloride to the C=C bond; -7.6; 3.4
O=C(O)C(=O)CC(F)(F)F + methane (C) = CCC(F)(F)F + O=CC(=O)O: exchange of groups with methane; 5.4; 3.3
O=C(O)C(=O)CC(F)(F)F = O=CCC(F)(F)F + carbon dioxide (O=C=O): loss of carbon dioxide; -8.0; -19.4
O=C(O)C(=O)CC(F)(F)F + chlorine (ClCl) = O=C(O)C(=O)C(Cl)C(F)(F)F + hydrogen chloride (Cl): chlorination of a saturated carbon; -19.6; -18.9
O=C(O)C(=O)CC(F)(F)F + hydrogen ([H][H]) = O=C(O)C(O)CC(F)(F)F: hydrogenation of the C=O bond; -21.6; -12.9
O=C(O)C(=O)CC(F)(F)F + hydroxylamine (NO) = O=C(O)C(CC(F)(F)F)=NO + water (O): oxime formation; -14.7; -12.9
O=C(O)C(=O)CC(F)(F)F + water (O) = O=C(O)C(O)(O)CC(F)(F)F: hydration of the carbonyl group; -8.6; 3.2
O=C(O)C(=O)CC(F)(F)F + hydrogen cyanide (C#N) = N#CC(O)(CC(F)(F)F)C(=O)O: addition of hydrogen cyanide to the carbonyl group; -11.5; 0.1